Isomers (computed, isolated molecules, 298.15 K)

C4H7FOS (±0.17 kcal/mol):

{"isomer": "F[C@@H]1C[C@H](S)CO1", "enthalpy_above_the_lowest_of_these_kcal_per_mol": 0.4}
{"isomer": "F[C@@H]1C[C@@H](S)CO1", "enthalpy_above_the_lowest_of_these_kcal_per_mol": 0.0}

C4H9FO2S (±0.18 kcal/mol):

{"isomer": "COC[C@@H](F)[S@@](C)=O", "enthalpy_above_the_lowest_of_these_kcal_per_mol": 0.3}
{"isomer": "COC[C@@H](F)[S@](C)=O", "enthalpy_above_the_lowest_of_these_kcal_per_mol": 0.0}

C9H19NSi (±0.2 kcal/mol):

{"isomer": "C=CCC/C(=N\\C)[Si](C)(C)C", "enthalpy_above_the_lowest_of_these_kcal_per_mol": 0.0}
{"isomer": "C=CCC/C(=N/C)[Si](C)(C)C", "enthalpy_above_the_lowest_of_these_kcal_per_mol": 0.5}

C13H20F3NS (±0.3 kcal/mol):

{"isomer": "FC(F)[C@@]12C[C@@H](F)N[C@H]3CCC[C@@H]3[C@H]1CCCS2", "enthalpy_above_the_lowest_of_these_kcal_per_mol": 0.7}
{"isomer": "FC(F)[C@@]12C[C@@H](F)N[C@H]3CCC[C@H]3[C@H]1CCCS2", "enthalpy_above_the_lowest_of_these_kcal_per_mol": 3.0}
{"isomer": "FC(F)[C@@]12C[C@@H](F)N[C@@H]3CCC[C@@H]3[C@@H]1CCCS2", "enthalpy_above_the_lowest_of_these_kcal_per_mol": 0.0}
{"isomer": "FC(F)[C@@]12C[C@@H](F)N[C@H]3CCC[C@@H]3[C@@H]1CCCS2", "enthalpy_above_the_lowest_of_these_kcal_per_mol": 2.1}

C9H19OPSi (±0.2 kcal/mol):

{"isomer": "CP(C)/C=C\\[C@@H](C=O)[Si](C)(C)C", "enthalpy_above_the_lowest_of_these_kcal_per_mol": 0.0}
{"isomer": "CP(C)/C=C/[C@@H](C=O)[Si](C)(C)C", "enthalpy_above_the_lowest_of_these_kcal_per_mol": 0.2}

C11H16N2S (±0.6 kcal/mol):

{"isomer": "C[C@@H]1CC[C@](C)(/C=C/c2cscn2)N1", "enthalpy_above_the_lowest_of_these_kcal_per_mol": 6.1}
{"isomer": "c1cncc(CN[C@@H]2CCCCS2)c1", "enthalpy_above_the_lowest_of_these_kcal_per_mol": 0.0}